**Computed effects of one substituent (gas phase, 298.15 K, from a machine-learned potential, ±0.5 kcal/mol)**

**Bond dissociation enthalpy**

| substituent | molecule | product | bond dissociation enthalpy (kcal/mol) |
| --- | --- | --- | --- |
| aminomethyl | NCCC(=O)OCO | NC[CH]C(=O)OCO + [H] | 95.4 |
| cyano | N#CCC(=O)OCO | N#C[CH]C(=O)OCO + [H] | 91.0 |
| amino | NCC(=O)OCO | N[CH]C(=O)OCO + [H] | 80.0 |
| vinyl | C=CCC(=O)OCO | C=C[CH]C(=O)OCO + [H] | 81.3 |
| ethynyl | C#CCC(=O)OCO | C#C[CH]C(=O)OCO + [H] | 85.6 |
| methoxycarbonyl | COC(=O)CC(=O)OCO | COC(=O)[CH]C(=O)OCO + [H] | 96.9 |
| mercapto | O=C(CS)OCO | O=C([CH]S)OCO + [H] | 83.5 |
| methylsulfonyl | CS(=O)(=O)CC(=O)OCO | CS(=O)(=O)[CH]C(=O)OCO + [H] | 100.2 |
| azido | [N-]=[N+]=NCC(=O)OCO | [N-]=[N+]=N[CH]C(=O)OCO + [H] | 82.9 |
| hydroxy | O=C(CO)OCO | O=C([CH]O)OCO + [H] | 84.2 |
| isopropyl | CC(C)CC(=O)OCO | CC(C)[CH]C(=O)OCO + [H] | 94.3 |
| benzyl | O=C(CCc1ccccc1)OCO | O=C([CH]Cc1ccccc1)OCO + [H] | 94.1 |

| substituent | molecule | product | bond dissociation enthalpy (kcal/mol) |
| --- | --- | --- | --- |
| mercapto | COc1ccc2cc(S)oc2c1 | COc1c[c]c2cc(S)oc2c1 + [H] | 112.8 |
| vinyl | C=Cc1cc2ccc(OC)cc2o1 | C=Cc1cc2[c]cc(OC)cc2o1 + [H] | 113.4 |
| acetamido | COc1ccc2cc(NC(C)=O)oc2c1 | COc1c[c]c2cc(NC(C)=O)oc2c1 + [H] | 113.6 |
| aminomethyl | COc1ccc2cc(CN)oc2c1 | COc1c[c]c2cc(CN)oc2c1 + [H] | 113.3 |
| acetyl | COc1ccc2cc(C(C)=O)oc2c1 | COc1c[c]c2cc(C(C)=O)oc2c1 + [H] | 113.8 |
| methoxy | COc1ccc2cc(OC)oc2c1 | COc1c[c]c2cc(OC)oc2c1 + [H] | 113.3 |
| ethynyl | C#Cc1cc2ccc(OC)cc2o1 | C#Cc1cc2[c]cc(OC)cc2o1 + [H] | 113.6 |
| methylsulfonyl | COc1ccc2cc(S(C)(=O)=O)oc2c1 | COc1c[c]c2cc(S(C)(=O)=O)oc2c1 + [H] | 114.0 |
| methylthio | COc1ccc2cc(SC)oc2c1 | COc1c[c]c2cc(SC)oc2c1 + [H] | 113.5 |
| carboxy | COc1ccc2cc(C(=O)O)oc2c1 | COc1c[c]c2cc(C(=O)O)oc2c1 + [H] | 113.8 |
| hydroxymethyl | COc1ccc2cc(CO)oc2c1 | COc1c[c]c2cc(CO)oc2c1 + [H] | 113.4 |
| bromo | COc1ccc2cc(Br)oc2c1 | COc1c[c]c2cc(Br)oc2c1 + [H] | 113.7 |

**Deprotonation enthalpy**

| substituent | molecule | product | deprotonation enthalpy (kcal/mol) |
| --- | --- | --- | --- |
| benzyl | CCCNC(=O)NCCc1ccccc1 | CCC[N-]C(=O)NCCc1ccccc1 | 356.9 |
| carbamoyl | CCCNC(=O)NCC(N)=O | CCC[N-]C(=O)NCC(N)=O | 349.2 |
| methoxycarbonyl | CCCNC(=O)NCC(=O)OC | CCC[N-]C(=O)NCC(=O)OC | 356.9 |
| phenyl | CCCNC(=O)NCc1ccccc1 | CCC[N-]C(=O)NCc1ccccc1 | 357.0 |
| isopropyl | CCCNC(=O)NCC(C)C | CCC[N-]C(=O)NCC(C)C | 359.7 |
| cyano | CCCNC(=O)NCC#N | CCC[N-]C(=O)NCC#N | 349.4 |
| chloro | CCCNC(=O)NCCl | CCC[N-]C(=O)NCCl | 350.7 |
| trifluoromethyl | CCCNC(=O)NCC(F)(F)F | CCC[N-]C(=O)NCC(F)(F)F | 353.1 |
| acetamido | CCCNC(=O)NCNC(C)=O | CCC[N-]C(=O)NCNC(C)=O | 352.8 |
| acetyl | CCCNC(=O)NCC(C)=O | CCC[N-]C(=O)NCC(C)=O | 353.5 |
| cyclopropyl | CCCNC(=O)NCC1CC1 | CCC[N-]C(=O)NCC1CC1 | 359.5 |
| methoxy | CCCNC(=O)NCOC | CCC[N-]C(=O)NCOC | 357.1 |